## Conformers (computed, gas phase, atoms numbered as in the SMILES, hydrogens last, ±0.4 kJ/mol)

### C[Si](C)(C)[C@]1(OCNc2ccncn2)CCN1

conformer	shape	relative energy (kJ/mol)
1	C1-Si2-C5-O6 -63°; Si2-C5-O6-C7 177°; C5-O6-C7-N8 -151°; O6-C7-N8-C9 67°; C7-N8-C9-C10 18°	0.0
2	C1-Si2-C5-O6 180°; Si2-C5-O6-C7 161°; C5-O6-C7-N8 84°; O6-C7-N8-C9 -108°; C7-N8-C9-C10 1°	3.3
3	C1-Si2-C5-O6 61°; Si2-C5-O6-C7 -166°; C5-O6-C7-N8 -66°; O6-C7-N8-C9 -175°; C7-N8-C9-C10 -174°; hydrogen bond N8-H···N17 2.05 Å	8.6
4	C1-Si2-C5-O6 -61°; Si2-C5-O6-C7 -177°; C5-O6-C7-N8 97°; O6-C7-N8-C9 -176°; C7-N8-C9-C10 -169°	12.5
5	C1-Si2-C5-O6 -61°; Si2-C5-O6-C7 -177°; C5-O6-C7-N8 -149°; O6-C7-N8-C9 -179°; C7-N8-C9-C10 -171°	17.3

### Nc1ncccc1Cc1ccccc1

conformer	shape	relative energy (kJ/mol)
1	H15-N1-C2-N3 14°; C6-C7-C8-C9 -115°; C7-C8-C9-C10 43°	0.0
2	H15-N1-C2-N3 -16°; C6-C7-C8-C9 -4°; C7-C8-C9-C10 -83°	5.8
3	H15-N1-C2-N3 149°; C6-C7-C8-C9 84°; C7-C8-C9-C10 62°	11.0
4	H15-N1-C2-N3 -16°; C6-C7-C8-C9 -92°; C7-C8-C9-C10 83°	12.7

### C=Cc1nnc2c(n1)C[C@H]([C@H](O)[C@@]1(C)CSC[C@H](Br)C1)SCC2

conformer	shape	relative energy (kJ/mol)
1	C1-C2-C3-N4 179°; C9-C10-C11-O12 -89°; C10-C11-O12-H31 -49°; C10-C11-C13-C14 60°; C11 on C13 axial; C14 on C13 equatorial; Br19 on C18 equatorial	0.0
2	C1-C2-C3-N4 179°; C9-C10-C11-O12 -67°; C10-C11-O12-H31 146°; C10-C11-C13-C14 78°; C11 on C13 axial; C14 on C13 equatorial; Br19 on C18 equatorial	8.8
3	C1-C2-C3-N4 179°; C9-C10-C11-O12 -172°; C10-C11-O12-H31 46°; C10-C11-C13-C14 -91°; C11 on C13 axial; C14 on C13 equatorial; Br19 on C18 equatorial	17.7
4	C1-C2-C3-N4 -1°; C9-C10-C11-O12 -89°; C10-C11-O12-H31 -47°; C10-C11-C13-C14 -65°; C11 on C13 equatorial; C14 on C13 axial; Br19 on C18 axial	21.9
5	C1-C2-C3-N4 -180°; C9-C10-C11-O12 -173°; C10-C11-O12-H31 33°; C10-C11-C13-C14 -65°; C11 on C13 equatorial; C14 on C13 axial; Br19 on C18 axial	28.2

### C=Cc1nnc2c(n1)C[C@H]([C@H](O)[C@@]1(C)CSC[C@@H](Br)C1)SCC2

conformer	shape	relative energy (kJ/mol)
1	C1-C2-C3-N4 0°; C9-C10-C11-O12 -87°; C10-C11-O12-H31 -50°; C10-C11-C13-C14 58°; C11 on C13 equatorial; C14 on C13 axial; Br19 on C18 equatorial	0.0
2	C1-C2-C3-N4 -180°; C9-C10-C11-O12 -179°; C10-C11-O12-H31 44°; C10-C11-C13-C14 47°; C11 on C13 equatorial; C14 on C13 axial; Br19 on C18 equatorial	4.2
3	C1-C2-C3-N4 179°; C9-C10-C11-O12 180°; C10-C11-O12-H31 45°; C10-C11-C13-C14 48°; C11 on C13 equatorial; C14 on C13 axial; Br19 on C18 equatorial	6.7
4	C1-C2-C3-N4 1°; C9-C10-C11-O12 -175°; C10-C11-O12-H31 36°; C10-C11-C13-C14 50°; C11 on C13 equatorial; C14 on C13 axial; Br19 on C18 equatorial	6.9
5	C1-C2-C3-N4 180°; C9-C10-C11-O12 -174°; C10-C11-O12-H31 35°; C10-C11-C13-C14 -68°; C11 on C13 equatorial; C14 on C13 axial; Br19 on C18 equatorial	7.8

### CC#CCC(=O)N(C)CBr

conformer	shape	relative energy (kJ/mol)
1	C3-C4-C5-O6 -114°; C4-C5-N7-C8 172°; C5-N7-C9-Br10 83°	0.0
2	C3-C4-C5-O6 -113°; C4-C5-N7-C8 13°; C5-N7-C9-Br10 -91°	4.4
3	C3-C4-C5-O6 -113°; C4-C5-N7-C8 13°; C5-N7-C9-Br10 -91°	4.4
4	C3-C4-C5-O6 -114°; C4-C5-N7-C8 14°; C5-N7-C9-Br10 -91°	4.4
5	C3-C4-C5-O6 110°; C4-C5-N7-C8 11°; C5-N7-C9-Br10 -92°	4.7

### COC[C@](O)(C#N)CN

conformer	shape	relative energy (kJ/mol)
1	C1-O2-C3-C4 -173°; O2-C3-C4-O5 -178°; C3-C4-O5-H15 159°; C3-C4-C8-N9 -170°; C4-C8-N9-H18 -82°; hydrogen bond O5-H···N9 2.11 Å	0.0
2	C1-O2-C3-C4 93°; O2-C3-C4-O5 -67°; C3-C4-O5-H15 158°; C3-C4-C8-N9 -172°; C4-C8-N9-H18 -82°; hydrogen bond O5-H···N9 2.10 Å	1.0
3	C1-O2-C3-C4 -178°; O2-C3-C4-O5 53°; C3-C4-O5-H15 -46°; C3-C4-C8-N9 -180°; C4-C8-N9-H18 54°; hydrogen bond O5-H···O2 2.19 Å	2.9
4	C1-O2-C3-C4 -178°; O2-C3-C4-O5 52°; C3-C4-O5-H15 -41°; C3-C4-C8-N9 -60°; C4-C8-N9-H18 -66°; hydrogen bond O5-H···O2 2.13 Å	4.4
5	C1-O2-C3-C4 -170°; O2-C3-C4-O5 -174°; C3-C4-O5-H15 85°; C3-C4-C8-N9 -67°; C4-C8-N9-H18 -152°; hydrogen bond O5-H···N9 2.14 Å	5.8